## Bond lengths and angles (computed, isolated molecules, atoms numbered as in the SMILES, hydrogens last)

### C/N=C/N

bond: length (Å)
- C1-N2: 1.448
- N2=C3: 1.267
- C3-N4: 1.377

angle: value (degrees)
- C1-N2-C3: 116.5
- N2-C3-N4: 122.5

### C/N=C\N

bond: length (Å)
- C1-N2: 1.453
- N2=C3: 1.272
- C3-N4: 1.379

angle: value (degrees)
- C1-N2-C3: 115.9
- N2-C3-N4: 127.3

### N#C[C@H]1C(=O)NC(=O)[C@H]1CC(=O)O

bond: length (Å)
- N1#C2: 1.156
- C2-C3: 1.457
- C3-C4: 1.537
- C4=O5: 1.197
- C4-N6: 1.380
- N6-C7: 1.381
- C7=O8: 1.202
- C7-C9: 1.526
- C9-C10: 1.522
- C10-C11: 1.504
- C11=O12: 1.205
- C11-O13: 1.337
- C9-C3: 1.546

angle: value (degrees)
- N1-C2-C3: 176.2
- C2-C3-C4: 112.8
- C2-C3-C9: 115.2
- C4-C3-C9: 105.2
- C3-C4-O5: 126.9
- C3-C4-N6: 106.4
- O5-C4-N6: 126.6
- C4-N6-C7: 114.6
- N6-C7-O8: 125.8
- N6-C7-C9: 108.3
- O8-C7-C9: 126.0
- C7-C9-C10: 110.9
- C7-C9-C3: 103.9
- C10-C9-C3: 117.0

### C=C/C(O)=C\C(=O)COC

bond: length (Å)
- C1=C2: 1.338
- C2-C3: 1.456
- C3-O4: 1.354
- C3=C5: 1.356
- C5-C6: 1.459
- C6=O7: 1.220
- C6-C8: 1.522
- C8-O9: 1.405
- O9-C10: 1.410

angle: value (degrees)
- C1-C2-C3: 122.4
- C2-C3-O4: 113.4
- C2-C3-C5: 126.0
- O4-C3-C5: 120.6
- C3-C5-C6: 125.9
- C5-C6-O7: 126.3
- C5-C6-C8: 117.1
- O7-C6-C8: 116.7
- C6-C8-O9: 112.6
- C8-O9-C10: 111.3

### CC(=O)[C@H]1CC[C@H]2CCC[C@H](C(=O)O)N[C@@H]2C1

bond: length (Å)
- C1-C2: 1.510
- C2=O3: 1.212
- C2-C4: 1.524
- C4-C5: 1.534
- C5-C6: 1.524
- C6-C7: 1.528
- C7-C8: 1.529
- C8-C9: 1.531
- C9-C10: 1.528
- C10-C11: 1.535
- C11-C12: 1.511
- C12=O13: 1.204
- C12-O14: 1.347
- C11-N15: 1.450
- N15-C16: 1.461
- C16-C17: 1.524
- C17-C4: 1.525
- C16-C7: 1.528

angle: value (degrees)
- C1-C2-O3: 120.7
- C1-C2-C4: 117.2
- O3-C2-C4: 122.1
- C2-C4-C5: 112.2
- C2-C4-C17: 112.1
- C5-C4-C17: 110.8
- C4-C5-C6: 111.3
- C5-C6-C7: 111.1
- C6-C7-C8: 111.5
- C6-C7-C16: 109.0
- C8-C7-C16: 114.0
- C7-C8-C9: 113.6
- C8-C9-C10: 115.6
- C9-C10-C11: 113.1

### CC(=O)[C@H]1CC[C@H]2CCC[C@@H](C(=O)O)N[C@@H]2C1

bond: length (Å)
- C1-C2: 1.509
- C2=O3: 1.213
- C2-C4: 1.525
- C4-C5: 1.524
- C5-C6: 1.524
- C6-C7: 1.531
- C7-C8: 1.529
- C8-C9: 1.527
- C9-C10: 1.528
- C10-C11: 1.536
- C11-C12: 1.521
- C12=O13: 1.205
- C12-O14: 1.347
- C11-N15: 1.444
- N15-C16: 1.466
- C16-C17: 1.524
- C17-C4: 1.529
- C16-C7: 1.532

angle: value (degrees)
- C1-C2-O3: 121.1
- C1-C2-C4: 117.1
- O3-C2-C4: 121.8
- C2-C4-C5: 112.6
- C2-C4-C17: 111.8
- C5-C4-C17: 110.0
- C4-C5-C6: 111.3
- C5-C6-C7: 113.6
- C6-C7-C8: 108.5
- C6-C7-C16: 110.5
- C8-C7-C16: 114.4
- C7-C8-C9: 117.7
- C8-C9-C10: 112.5
- C9-C10-C11: 113.1